**Bond dissociation enthalpies (computed, gas phase, 298.15 K, from a machine-learned potential, ±0.5 kcal/mol)**

**CC(=O)CC1COC(=O)C1c1cccs1**

| bond | radicals formed | bond dissociation enthalpy (kcal/mol) |
| --- | --- | --- |
| C-H | CC(=O)CC1COC(=O)C1c1cc[c]s1 + hydrogen atom ([H]) | 117.8 |
| C-H | CC(=O)CC1COC(=O)C1c1[c]ccs1 + hydrogen atom ([H]) | 116.4 |
| C-H | CC(=O)CC1COC(=O)C1c1c[c]cs1 + hydrogen atom ([H]) | 115.5 |
| C-C | CC(=O)CC1[CH]C(=O)OC1 + [c]1cccs1 | 103.0 |
| C-H | CC(=O)CC1[CH]OC(=O)C1c1cccs1 + hydrogen atom ([H]) | 97.5 |
| C-H | CC(=O)C[C]1COC(=O)C1c1cccs1 + hydrogen atom ([H]) | 97.4 |
| C-H | [CH2]C(=O)CC1COC(=O)C1c1cccs1 + hydrogen atom ([H]) | 96.4 |
| C-H | CC(=O)[CH]C1COC(=O)C1c1cccs1 + hydrogen atom ([H]) | 93.8 |
| C-C | methyl radical ([CH3]) + O=[C]CC1COC(=O)C1c1cccs1 | 85.9 |
| C-C | [CH2]C(C)=O + O=C1OC[CH]C1c1cccs1 | 84.9 |
| C-C | acetyl radical (C[C]=O) + [CH2]C1COC(=O)C1c1cccs1 | 84.4 |
| C-H | CC(=O)CC1COC(=O)[C]1c1cccs1 + hydrogen atom ([H]) | 78.2 |

**N#CC1CC(F)CO1**

| bond | radicals formed | bond dissociation enthalpy (kcal/mol) |
| --- | --- | --- |
| C-C | [C]#N + FC1C[CH]OC1 | 112.1 |
| C-F | N#CC1C[CH]CO1 + fluorine atom ([F]) | 111.8 |
| C-H | N#CC1C[C](F)CO1 + hydrogen atom ([H]) | 101.1 |
| C-H | N#CC1[CH]C(F)CO1 + hydrogen atom ([H]) | 101.0 |
| C-H | N#CC1CC(F)[CH]O1 + hydrogen atom ([H]) | 94.0 |
| C-H | N#C[C]1CC(F)CO1 + hydrogen atom ([H]) | 85.4 |

**C#CCCOC(=O)OCc1ccncc1**

| bond | radicals formed | bond dissociation enthalpy (kcal/mol) |
| --- | --- | --- |
| C-H | [C]#CCCOC(=O)OCc1ccncc1 + hydrogen atom ([H]) | 133.7 |
| C-C | [C]#C + [CH2]COC(=O)OCc1ccncc1 | 126.1 |
| C-H | C#CCCOC(=O)OCc1[c]cncc1 + hydrogen atom ([H]) | 113.7 |
| C-H | C#CCCOC(=O)OCc1c[c]ncc1 + hydrogen atom ([H]) | 107.6 |
| C-O | C#CCC[O] + O=[C]OCc1ccncc1 | 102.7 |
| C-O | C#CCCO[C]=O + [O]Cc1ccncc1 | 102.5 |
| C-C | C#CCCOC(=O)O[CH2] + [c]1ccncc1 | 101.8 |
| C-H | C#CC[CH]OC(=O)OCc1ccncc1 + hydrogen atom ([H]) | 100.2 |
| C-O | C#CC[CH2] + [O]C(=O)OCc1ccncc1 | 91.5 |
| C-H | C#C[CH]COC(=O)OCc1ccncc1 + hydrogen atom ([H]) | 91.2 |
| C-H | C#CCCOC(=O)O[CH]c1ccncc1 + hydrogen atom ([H]) | 86.9 |
| C-C | C#C[CH2] + [CH2]OC(=O)OCc1ccncc1 | 79.5 |
| C-O | C#CCCOC([O])=O + [CH2]c1ccncc1 | 77.7 |

**CNC1CCCNCC1**

| bond | radicals formed | bond dissociation enthalpy (kcal/mol) |
| --- | --- | --- |
| C-H | CNC1[CH]CCNCC1 + hydrogen atom ([H]) | 97.8 |
| C-H | CNC1[CH]CNCCC1 + hydrogen atom ([H]) | 96.4 |
| C-H | CNC1C[CH]CNCC1 + hydrogen atom ([H]) | 95.9 |
| N-H | C[N]C1CCCNCC1 + hydrogen atom ([H]) | 94.2 |
| N-H | CNC1CCC[N]CC1 + hydrogen atom ([H]) | 93.5 |
| C-H | [CH2]NC1CCCNCC1 + hydrogen atom ([H]) | 92.0 |
| C-H | CN[C]1CCCNCC1 + hydrogen atom ([H]) | 89.9 |
| C-H | CNC1CC[CH]NCC1 + hydrogen atom ([H]) | 89.8 |
| C-H | CNC1C[CH]NCCC1 + hydrogen atom ([H]) | 88.4 |
| C-N | methyl radical ([CH3]) + [NH]C1CCCNCC1 | 80.3 |
| C-N | C[NH] + [CH]1CCCNCC1 | 79.5 |